Computed positions (Å) and forces (kcal/mol/Å, ±0.2), a distorted molecule. Atoms in the order of the SMILES, hydrogens last

CONC(=S)NO:

Energy above the relaxed shape: 23.7 kcal/mol

13
positions, forces
C 0.876 -1.784 0.868 9.6 -1.5 8.1
O 0.104 -0.607 1.108 46.1 7.7 12.3
N -0.690 -0.468 0.015 -183.2 -91.1 57.4
C -0.823 0.706 -0.590 36.6 52.8 -21.9
S -2.108 1.259 -1.483 -1.0 -5.4 4.5
N 0.346 1.335 -0.533 5.3 28.0 -11.5
O 0.483 2.568 -1.136 1.5 3.4 1.6
H 1.367 -1.728 -0.103 -0.6 0.6 1.5
H 0.245 -2.669 0.913 -1.5 0.1 -0.6
H 1.613 -1.811 1.665 0.4 -1.7 0.2
H -1.792 -0.660 0.486 84.7 6.2 -52.2
H 0.976 1.190 0.238 0.4 1.1 0.1
H -0.411 2.701 -1.525 1.6 -0.2 0.4